# Calculated reaction enthalpies from bond strengths (isolated molecules, 298.15 K, bond dissociation enthalpies in kcal/mol, machine-learned potential, ±0.6 kcal/mol)

COC(=O)COC(=O)CO + hydrogen bromide (Br) → bromomethane (CBr) + O=C(O)COC(=O)CO; broken C-O in COC(=O)COC(=O)CO 90.5, Br-H in hydrogen bromide (Br) 87.2; formed C-Br in bromomethane (CBr) 70.2, O-H in O=C(O)COC(=O)CO 112.0; ΔH 177.7 - 182.2 = -4.5 kcal/mol

COC(=O)COC(=O)COC(C)=O + hydrogen peroxide (OO) → COC(=O)CO + CC(=O)OCC(=O)OO; broken C-O in COC(=O)COC(=O)COC(C)=O 85.3, O-O in hydrogen peroxide (OO) 50.1; formed C-O in COC(=O)CO 90.9, O-O in CC(=O)OCC(=O)OO 46.2; ΔH 135.4 - 137.1 = -1.7 kcal/mol